Effects of one substituent (calculated, gas phase, 298.15 K, from a machine-learned potential, ±3 kJ/mol):

Bond dissociation enthalpy:

substituent,molecule,product,bond dissociation enthalpy (kJ/mol)
carbamoyl,COCCCCC(N)=O,CO[CH]CCCC(N)=O + [H],394
hydroxymethyl,COCCCCCO,CO[CH]CCCCO + [H],395
amino,COCCCCN,CO[CH]CCCN + [H],396
mercapto,COCCCCS,CO[CH]CCCS + [H],396
chloro,COCCCCCl,CO[CH]CCCCl + [H],397
phenyl,COCCCCc1ccccc1,CO[CH]CCCc1ccccc1 + [H],397
bromo,COCCCCBr,CO[CH]CCCBr + [H],397
methoxy,COCCCCOC,CO[CH]CCCOC + [H],397
cyano,COCCCCC#N,CO[CH]CCCC#N + [H],397
H,CCCCOC,CCC[CH]OC + [H],398
fluoro,COCCCCF,CO[CH]CCCF + [H],398
nitro,COCCCC[N+](=O)[O-],CO[CH]CCC[N+](=O)[O-] + [H],398
methylthio,COCCCCSC,CO[CH]CCCSC + [H],398
methyl,CCCCCOC,CCCC[CH]OC + [H],398
cyclopropyl,COCCCCC1CC1,CO[CH]CCCC1CC1 + [H],398
methylsulfonyl,COCCCCS(C)(=O)=O,CO[CH]CCCS(C)(=O)=O + [H],398
benzyl,COCCCCCc1ccccc1,CO[CH]CCCCc1ccccc1 + [H],398
formyl,COCCCCC=O,CO[CH]CCCC=O + [H],399
acetoxy,COCCCCOC(C)=O,CO[CH]CCCOC(C)=O + [H],399
hydroxy,COCCCCO,CO[CH]CCCO + [H],400

Oxidation of the C(=O)-H group with hydrogen peroxide with OO:

substituent,molecule,product,reaction enthalpy (kJ/mol)
2-hydroxyethyl,NC(=O)C(C=O)CCCO,NC(=O)C(CCCO)C(=O)O + O,-378
silyl,NC(=O)C(C=O)C[SiH3],NC(=O)C(C[SiH3])C(=O)O + O,-372
2-thienyl,NC(=O)C(C=O)Cc1cccs1,NC(=O)C(Cc1cccs1)C(=O)O + O,-370
H,CC(C=O)C(N)=O,CC(C(N)=O)C(=O)O + O,-369
fluoromethyl,NC(=O)C(C=O)CCF,NC(=O)C(CCF)C(=O)O + O,-367
vinyl,C=CCC(C=O)C(N)=O,C=CCC(C(N)=O)C(=O)O + O,-366

Proton affinity:

substituent,molecule,product,proton affinity (kJ/mol)
nitro,CC(C)c1ccncc1[N+](=O)[O-],CC(C)c1cc[nH+]cc1[N+](=O)[O-],899
cyano,CC(C)c1ccncc1C#N,CC(C)c1cc[nH+]cc1C#N,903
methylsulfonyl,CC(C)c1ccncc1S(C)(=O)=O,CC(C)c1cc[nH+]cc1S(C)(=O)=O,924
chloro,CC(C)c1ccncc1Cl,CC(C)c1cc[nH+]cc1Cl,932
carboxy,CC(C)c1ccncc1C(=O)O,CC(C)c1cc[nH+]cc1C(=O)O,935
bromo,CC(C)c1ccncc1Br,CC(C)c1cc[nH+]cc1Br,936
acetyl,CC(=O)c1cnccc1C(C)C,CC(=O)c1c[nH+]ccc1C(C)C,936
carbamoyl,CC(C)c1ccncc1C(N)=O,CC(C)c1cc[nH+]cc1C(N)=O,940
methoxycarbonyl,COC(=O)c1cnccc1C(C)C,COC(=O)c1c[nH+]ccc1C(C)C,945
ethynyl,C#Cc1cnccc1C(C)C,C#Cc1c[nH+]ccc1C(C)C,945
acetoxy,CC(=O)Oc1cnccc1C(C)C,CC(=O)Oc1c[nH+]ccc1C(C)C,953
hydroxy,CC(C)c1ccncc1O,CC(C)c1cc[nH+]cc1O,956
methoxy,COc1cnccc1C(C)C,COc1c[nH+]ccc1C(C)C,966
phenyl,CC(C)c1ccncc1-c1ccccc1,CC(C)c1cc[nH+]cc1-c1ccccc1,967
hydroxymethyl,CC(C)c1ccncc1CO,CC(C)c1cc[nH+]cc1CO,969
cyclopropyl,CC(C)c1ccncc1C1CC1,CC(C)c1cc[nH+]cc1C1CC1,971
acetamido,CC(=O)Nc1cnccc1C(C)C,CC(=O)Nc1c[nH+]ccc1C(C)C,973
isopropyl,CC(C)c1ccncc1C(C)C,CC(C)c1cc[nH+]cc1C(C)C,974
amino,CC(C)c1ccncc1N,CC(C)c1cc[nH+]cc1N,975
aminomethyl,CC(C)c1ccncc1CN,CC(C)c1cc[nH+]cc1CN,975